# Bonds broken and formed (computed, isolated molecules, 298.15 K, bond dissociation enthalpies in kJ/mol, ±2 kJ/mol)

CCNC(=S)NCF + BrBr (bromine) -> CCBr (bromoethane) + FCNC(=S)NBr: ΔH 62 kJ/mol
  broken: C-N in CCNC(=S)NCF 340, Br-Br in BrBr (bromine) 192
  formed: C-Br in CCBr (bromoethane) 296, N-Br in FCNC(=S)NBr 174

CNC(=S)NC(=O)O + O (water) -> CO (methanol) + NC(=S)NC(=O)O: ΔH 44 kJ/mol
  broken: C-N in CNC(=S)NC(=O)O 349, O-H in O (water) 496
  formed: C-O in CO (methanol) 384, N-H in NC(=S)NC(=O)O 417